**Computed bonds broken and formed (gas phase, 298.15 K, bond dissociation enthalpies in kcal/mol, ±0.5 kcal/mol)**

C=CCC(C)Cl + bromine (BrBr) -> CC(Cl)Br + C=CCBr: ΔH -1.8 kcal/mol
  broken: C-C in C=CCC(C)Cl 73.4, Br-Br in bromine (BrBr) 46.0
  formed: C-Br in CC(Cl)Br 65.1, C-Br in C=CCBr 56.1